Acidities of Fc1nc(S)cs1 (calculated, isolated molecules, 298.15 K, ±0.4 kcal/mol):

ion formed: atom; deprotonation enthalpy (kcal/mol)
Fc1nc([S-])cs1: S; 333.9